## Conformers of CC(=O)O[C@H](O)Cc1ccc(C)cc1 (calculated, gas phase, atoms numbered as in the SMILES, hydrogens last, from a machine-learned potential, ±0.4 kJ/mol)

conformer: shape | relative energy (kJ/mol)
- 1: C1-C2-O4-C5 -177°; C2-O4-C5-O6 -67°; O4-C5-O6-H19 70°; O4-C5-C7-C8 -64°; C5-C7-C8-C9 -83°; hydrogen bond O6-H···O3 2.16 Å | 0.00
- 2: C1-C2-O4-C5 -178°; C2-O4-C5-O6 -65°; O4-C5-O6-H19 72°; O4-C5-C7-C8 -170°; C5-C7-C8-C9 -80°; hydrogen bond O6-H···O3 2.14 Å | 1.28
- 3: C1-C2-O4-C5 -180°; C2-O4-C5-O6 -63°; O4-C5-O6-H19 69°; O4-C5-C7-C8 61°; C5-C7-C8-C9 -96°; hydrogen bond O6-H···O3 2.10 Å | 3.67
- 4: C1-C2-O4-C5 177°; C2-O4-C5-O6 59°; O4-C5-O6-H19 -67°; O4-C5-C7-C8 -50°; C5-C7-C8-C9 -80°; hydrogen bond O6-H···O3 2.10 Å | 8.47
- 5: C1-C2-O4-C5 -180°; C2-O4-C5-O6 -153°; O4-C5-O6-H19 -71°; O4-C5-C7-C8 65°; C5-C7-C8-C9 -88° | 10.38